## Deprotonation enthalpies, computed (isolated molecules, 298.15 K, ±0.5 kcal/mol)

### C=CCSC=COC(C)=O

| ion formed | atom | deprotonation enthalpy (kcal/mol) |
| --- | --- | --- |
| C=CCSC=COC([CH2-])=O | C | 356.6 |

### CC(=O)OCN=CN

| ion formed | atom | deprotonation enthalpy (kcal/mol) |
| --- | --- | --- |
| CC(=O)OCN=C[NH-] | N | 355.5 |
| [CH2-]C(=O)OCN=CN | C | 364.2 |

### COC(O)(CCC(=O)O)SC

| ion formed | atom | deprotonation enthalpy (kcal/mol) |
| --- | --- | --- |
| COC([O-])(CCC(=O)O)SC | O | 326.9 |
| COC(O)(CCC(=O)[O-])SC | O | 327.0 |
| COC(O)(C[CH-]C(=O)O)SC | C | 352.9 |